## Reaction enthalpies from bond strengths, computed (isolated molecules, 298.15 K, bond dissociation enthalpies in kJ/mol, ±3 kJ/mol)

CCCOC(=O)c1cccc(CO)c1 + methane (C) -> COC(=O)c1cccc(CO)c1 + propane (CCC): ΔH 23.8 kJ/mol
  broken: O-C in CCCOC(=O)c1cccc(CO)c1 376.9, C-H in methane (C) 438.0
  formed: O-C in COC(=O)c1cccc(CO)c1 367.0, C-H in propane (CCC) 424.1